A distorted molecule: calculated positions (Å) and forces (eV/Å, ±0.009); atoms in the order of the SMILES, hydrogens last

O=C(COC(F)(F)F)C[C@@H](O)c1ccncc1:

Energy above the relaxed shape: 1.467 eV

27
positions, forces
O -1.631 -2.270 0.905 -0.667 3.360 -1.488
C -1.721 -1.080 0.456 4.479 -4.376 1.880
C -2.991 -0.471 0.315 -1.712 2.523 3.204
O -2.807 0.926 0.206 1.545 1.212 -0.087
C -3.860 1.679 -0.096 0.240 0.249 0.530
F -4.356 1.352 -1.234 -0.968 -0.800 -2.676
F -4.820 1.544 0.775 -1.315 -0.293 1.606
F -3.567 2.958 -0.149 0.966 0.382 0.215
C -0.407 -0.312 0.134 -1.740 -1.840 -3.132
C 0.805 -1.163 0.277 0.026 -2.633 2.378
O 0.822 -2.321 -0.550 -1.645 -0.714 0.616
C 2.021 -0.437 -0.012 1.673 1.310 -1.229
C 2.768 -0.633 -1.163 0.843 1.576 0.943
C 3.876 0.240 -1.398 -0.873 -1.764 -0.854
N 4.269 1.187 -0.617 -0.401 1.723 1.928
C 3.513 1.406 0.521 1.711 -0.554 -1.834
C 2.453 0.604 0.796 -1.972 1.052 4.426
H -3.609 -0.596 1.227 0.345 -0.614 -0.518
H -3.473 -0.836 -0.492 -1.709 -1.302 -2.736
H -0.436 0.024 -0.956 -0.220 -0.144 1.296
H -0.357 0.518 0.737 0.104 2.120 1.314
H 0.875 -1.505 1.380 -0.202 0.432 -1.391
H 0.097 -2.911 -0.205 1.081 0.973 -0.525
H 2.537 -1.415 -1.811 -0.286 -0.999 -1.062
H 4.484 0.136 -2.282 -0.046 -0.356 -0.294
H 3.914 2.191 1.138 -0.369 0.041 0.341
H 1.919 0.804 1.878 1.112 -0.562 -2.855